## Calculated isomers of C17H22N6O (gas phase, 298.15 K, machine-learned potential, ±0.3 kcal/mol)

isomer,ΔH relative to the lowest isomer listed (kcal/mol)
CN(c1cncnc1)c1cccc(C[C@]23CNCC[C@@H]2NCO3)n1,5.3
CN(c1cncnc1)c1cccc(C[C@]23CNCC[C@H]2NCO3)n1,0.0